Enthalpies of isomers, calculated (gas phase, 298.15 K)

C12H14FNO2S (±0.012 eV)

isomer	relative enthalpy (eV)
C=C[C@@H](N/C=C\c1ccc(F)cc1)S(C)(=O)=O	0.004
C=C[C@@H](N/C=C/c1ccc(F)cc1)S(C)(=O)=O	0.000

C10H14O2 (±0.01 eV)

isomer	relative enthalpy (eV)
C=CC/C=C/[C@@H]1C[C@H]1OC(C)=O	0.023
C=CC/C=C\[C@@H]1C[C@H]1OC(C)=O	0.048
C=CC/C=C\[C@@H]1C[C@@H]1OC(C)=O	0.049
C=CC/C=C/[C@@H]1C[C@@H]1OC(C)=O	0.000

C11H21O2PS (±0.011 eV)

isomer	relative enthalpy (eV)
CCO[C@@]12CC[C@H](P(C)C)[C@H]1OCSC2	0.040
CCO[C@@]12CC[C@H](P(C)C)[C@@H]1OCSC2	0.000
CCO[C@@]12CC[C@@H](P(C)C)[C@@H]1OCSC2	0.035
CCO[C@@]12CC[C@@H](P(C)C)[C@H]1OCSC2	0.171

C8H9ClOS (±0.02 eV)

isomer	relative enthalpy (eV)
O[C@@H](CS)c1ccc(Cl)cc1	0.000
Cl[C@@H](Cc1cccs1)[C@H]1CO1	1.355
C[S@@](=O)c1cccc(CCl)c1	0.736
COc1cc(SC)ccc1Cl	0.594

C11H25NOP2 (±0.011 eV)

isomer	relative enthalpy (eV)
CO[C@H]1[C@H](P(C)C)CCCN[C@@H]1P(C)C	0.123
CO[C@@H]1[C@H](P(C)C)CCCN[C@@H]1P(C)C	0.080
CO[C@@H]1[C@@H](P(C)C)CCCN[C@@H]1P(C)C	0.000
CO[C@@H]1[C@H](P(C)C)CCCN[C@H]1P(C)C	0.108

C10H11NO3 (±0.01 eV)

isomer	relative enthalpy (eV)
O=[N+]([O-])c1ccc(C/C=C\CO)cc1	0.071
O=[N+]([O-])c1ccc(C/C=C/CO)cc1	0.000

C6H7NO2 (±0.018 eV)

isomer	relative enthalpy (eV)
C#C/C=N\C(=O)CCO	2.329
C#CCCC(=N)C(=O)O	1.434
C=Cc1cc(CO)no1	2.027
C#CC[C@@H](C=O)C(N)=O	1.372
NCc1cocc1C=O	0.920
COc1cc(O)ccn1	0.145
C#CC/C=C/C[N+](=O)[O-]	4.908
CC#CC(=O)CC(N)=O	1.065
NC(=O)CC#C[C@@H]1CO1	2.339
C[C@@H]1C[C@@H](C#N)OC1=O	0.000
C=C(C=O)/C=C/C(N)=O	0.558
OCc1ccc(O)cn1	0.195

C9H15N3O3S (±0.011 eV)

isomer	relative enthalpy (eV)
C[C@@H](c1cn(C)nn1)S(=O)(=O)[C@H]1CCCO1	0.000
C[C@@H](c1cn(C)nn1)S(=O)(=O)[C@@H]1CCCO1	0.043